## Proton affinities (computed, gas phase, 298.15 K, from a machine-learned potential, ±0.5 kcal/mol)

### O=COCc1cccs1

ion formed: atom | proton affinity (kcal/mol)
- [OH+]=COCc1cccs1: O | 195.0

### CC(CO)c1cc([N+](=O)[O-])c2ncccc2c1

- CC(CO)c1cc([N+](=O)[O-])c2[nH+]cccc2c1: N | 231.5
- CC(C[OH2+])c1cc([N+](=O)[O-])c2ncccc2c1: O | 189.1

### CC(C)COO

- CC(C)C[OH+]O: O | 181.9
- CC(C)CO[OH2+]: O | 173.9

### CSCCCCO

- C[SH+]CCCCO: S | 206.9